**Tautomers (computed, gas phase, 298.15 K, machine-learned potential, ±0.016 eV)**

tautomer A,tautomer B,ΔH (A to B) (eV),ΔG (A to B) (eV)
C=CC=CCC(C)=O,C=CC=CC=C(C)O,0.201,0.221
C=CC=CCC(C)=O,C=CCC=CC(C)=O,0.100,0.100
C=CC=CCC(C)=O,CC=CC=CC(C)=O,-0.219,-0.214
C=CC=CCC(C)=O,C=CC=CCC(=C)O,0.485,0.511
N#CC(O)CC(N)=O,N#CC(O)C=C(N)O,1.033,1.028
N#CC(O)CC(N)=O,N#CC(O)CC(=N)O,0.617,0.626
CSc1cnc(C)nc1,C=C1N=CC(SC)=CN1,0.999,1.002
NC(CS)[N+](=O)[O-],NC(CS)=[N+]([O-])O,0.444,0.426
NC1CC(=O)N(O)C1,NC1C=C(O)N(O)C1,0.898,0.901
COC(=O)C=CC(N)=O,COC(=O)C=CC(=N)O,0.461,0.498